## Computed geometry (gas phase, Å, at the energy minimum)

35
C14H18O3
C 1.2365 -1.4029 1.1486
C -1.8389 1.9965 -4.8081
H 1.5559 -2.3467 1.5892
C 0.3508 -1.6588 -0.0654
C -1.0144 2.4039 -3.7708
C -0.6956 1.5406 -2.7231
H -2.4344 -1.1756 -3.7397
C -0.0082 0.7407 1.5852
H -0.3412 -1.1458 2.5746
H -2.9972 0.3658 -5.5968
H -0.5539 1.3188 2.3306
O 1.5601 -1.3821 4.1338
C -2.0466 -0.1672 -3.7619
O -0.9611 -0.6950 -1.7699
O 2.0013 0.7450 3.5724
H -2.0797 2.6739 -5.6140
C 2.4703 -1.2224 5.2273
H 0.8503 1.3486 1.2906
H 0.7334 0.2137 -1.0179
H -0.6091 3.4061 -3.7634
C -2.3538 0.7012 -4.7956
H -0.5216 -2.2504 0.2230
H 3.4615 -0.9701 4.8599
C -0.8947 0.4587 0.3767
H 2.4817 -2.1776 5.7392
C 1.4235 -0.2910 3.3597
H -1.7715 -0.1218 0.6761
C -1.2133 0.2472 -2.7204
H 2.1385 -0.8666 0.8392
C 0.5005 -0.5581 2.1981
C -0.1349 -0.3520 -0.6617
H -1.2593 1.3904 -0.0547
H 0.8923 -2.2238 -0.8236
H 2.1275 -0.4337 5.8916
H -0.0547 1.8905 -1.9289
SMILES: COC(=O)[C@@H]1CC[C@@H](Oc2ccccc2)CC1

16
C4H8BNOS
O 0.7020 2.6165 -0.2478
C -1.8925 -1.8258 0.4749
C 2.3420 1.0575 1.2247
H 1.6173 1.0585 2.0343
H 2.8613 0.1039 1.1601
H -1.5217 -1.9225 -1.5655
C -1.8925 -1.1937 -0.8456
S 1.5041 1.3639 -0.3458
H 1.0366 -1.1703 -0.3224
H -1.0373 0.5247 -1.8438
B 0.4665 -0.1339 -0.4476
N -1.8526 -2.2916 1.5326
H -1.4419 0.8416 -0.1997
C -1.0204 0.0659 -0.8485
H -2.9225 -0.9639 -1.1145
H 3.0518 1.8693 1.3544
SMILES: C[S@](=O)BCCC#N

19
C6H8N2O3
C 0.1576 0.7536 -0.3768
N 2.0014 -3.4199 1.2536
O 0.1721 -4.7711 1.1727
N 0.4852 -1.4316 0.2871
H 2.5767 -4.1437 1.6401
O -0.4178 -0.4911 -0.2226
O 1.2800 1.0196 -0.0814
H 2.3642 -2.4963 1.1017
H -0.9440 1.3750 -2.0455
H -1.1396 -2.7349 0.2325
C -0.0946 -2.5513 0.4539
C -0.4696 3.1111 -0.8809
H -2.2710 3.8150 -0.0448
C 0.7064 -3.6929 0.9969
H -0.9595 5.0827 -0.3370
C -0.8638 1.6733 -0.9961
H -1.8363 1.4861 -0.5433
C -1.2754 4.0520 -0.3961
H 0.5280 3.3645 -1.2143
SMILES: C=CCC(=O)O/N=C/C(N)=O

19
C6H8N2O3
C 0.2143 -1.5448 -0.4892
H -0.1770 -1.1127 -1.4088
H -0.0646 3.9794 2.0912
H -0.6591 -1.8894 0.0690
O 1.9777 -0.4841 0.7697
O 0.1253 0.6690 0.6050
C -1.4842 2.9848 1.0663
H -2.8384 1.7090 -0.0465
N -1.1793 0.6400 0.0876
N -0.2635 3.1160 1.6197
H 2.0806 -3.9506 -2.1594
C -1.8289 1.7098 0.3419
C 1.3995 -3.1295 -1.9929
H 1.6697 -3.1002 0.0839
H 0.4243 2.3897 1.5541
H 0.9156 -2.7001 -2.8602
O -2.3479 3.8422 1.1112
C 0.8704 -0.4638 0.3263
C 1.1654 -2.6648 -0.7688
SMILES: C=CCC(=O)O/N=C\C(N)=O